Computed reaction enthalpies from bond strengths (gas phase, 298.15 K, bond dissociation enthalpies in kcal/mol, machine-learned potential, ±0.6 kcal/mol):

CC(C)c1cccc(C=CCC=O)c1 + methane, C → propanal, CCC=O + C=Cc1cccc(C(C)C)c1; broken C-C in CC(C)c1cccc(C=CCC=O)c1 93.4, C-H in methane, C 104.7; formed C-C in propanal, CCC=O 83.5, C-H in C=Cc1cccc(C(C)C)c1 110.9; ΔH 198.1 - 194.4 = 3.7 kcal/mol

C=CCC(C=O)CSC + hydrogen, [H][H] → methane, C + C=CCC(C=O)CS; broken C-S in C=CCC(C=O)CSC 72.7, H-H in hydrogen, [H][H] 104.1; formed C-H in methane, C 104.7, S-H in C=CCC(C=O)CS 87.7; ΔH 176.8 - 192.4 = -15.6 kcal/mol

COC(=O)c1coc(C)n1 + chloromethane, CCl → CCc1nc(C(=O)OC)co1 + hydrogen chloride, Cl; broken C-H in COC(=O)c1coc(C)n1 91.2, C-Cl in chloromethane, CCl 83.6; formed C-C in CCc1nc(C(=O)OC)co1 78.8, H-Cl in hydrogen chloride, Cl 103.0; ΔH 174.8 - 181.8 = -7.0 kcal/mol

Fc1cccc(C=CCC2CC2)c1 + hydrogen chloride, Cl → Fc1cccc(C=CCC2CC2Cl)c1 + hydrogen, [H][H]; broken C-H in Fc1cccc(C=CCC2CC2)c1 108.8, Cl-H in hydrogen chloride, Cl 103.0; formed C-Cl in Fc1cccc(C=CCC2CC2Cl)c1 92.2, H-H in hydrogen, [H][H] 104.1; ΔH 211.8 - 196.3 = 15.5 kcal/mol

CSCC(=O)Nc1cccc(OC(C)=O)c1 + hydrogen bromide, Br → CSCBr + CC(=O)Oc1cccc(NC=O)c1; broken C-C in CSCC(=O)Nc1cccc(OC(C)=O)c1 81.9, Br-H in hydrogen bromide, Br 87.2; formed C-Br in CSCBr 62.6, C-H in CC(=O)Oc1cccc(NC=O)c1 94.0; ΔH 169.1 - 156.6 = 12.5 kcal/mol